**Calculated geometry and vibrations (gas phase, Å, at the energy minimum)**

C=CC(O)(O)CC(=C)C, C7H12O2

21
C7H12O2
C 0.25 -0.67 -3.13
C 0.79 -0.96 -1.94
C 0.63 -0.09 -0.72
O 1.89 -0.09 -0.10
O 0.23 1.22 -1.05
C -0.45 -0.66 0.21
C -0.53 0.07 1.52
C 0.19 -0.35 2.57
C -1.43 1.27 1.59
H -0.33 0.22 -3.28
H 0.38 -1.34 -3.97
H 1.36 -1.86 -1.79
H 1.76 0.27 0.79
H 0.93 1.59 -1.59
H -0.22 -1.71 0.37
H -1.40 -0.60 -0.32
H 0.80 -1.23 2.52
H 0.15 0.18 3.52
H -1.15 2.00 0.83
H -1.38 1.74 2.57
H -2.46 0.98 1.40

Vibrational wavenumbers, cm⁻¹: 60, 85, 123, 178, 191, 261, 294, 323, 353, 407, 428, 448, 474, 503, 567, 626, 684, 738, 825, 850, 921, 925, 958, 985, 1000, 1020, 1034, 1054, 1074, 1120, 1152, 1264, 1297, 1319, 1341, 1355, 1413, 1418, 1450, 1464, 1478, 1490, 1508, 1692, 1695, 3036, 3062, 3107, 3117, 3136, 3138, 3155, 3182, 3228, 3249, 3745, 3811
Zero-point energy: 112.7 kcal/mol
Entropy at 298.15 K (vibrations below 60 cm^-1 counted as 60): 410.0 J/(mol K)
Rotational constants (GHz): 2.964, 1.059, 0.962

CC(=O)[C@H](Cl)C[Si](C)(C)C, C7H15ClOSi

25
C7H15ClOSi
C 3.02 -0.33 -0.28
C 2.04 0.24 0.69
O 1.95 1.43 0.90
C 1.07 -0.69 1.41
Cl 1.99 -2.09 2.07
C -0.05 -1.17 0.50
Si -1.16 0.18 -0.26
C -0.29 1.01 -1.69
C -2.68 -0.71 -0.88
C -1.61 1.42 1.05
H 3.36 0.45 -0.95
H 2.58 -1.16 -0.84
H 3.87 -0.74 0.27
H 0.68 -0.16 2.27
H 0.36 -1.78 -0.30
H -0.69 -1.83 1.09
H 0.03 0.28 -2.43
H -0.98 1.70 -2.19
H 0.58 1.58 -1.36
H -3.35 -0.02 -1.39
H -2.41 -1.50 -1.58
H -3.23 -1.17 -0.06
H -0.72 1.96 1.40
H -2.31 2.16 0.65
H -2.08 0.95 1.91

Vibrational wavenumbers, cm⁻¹: 38, 51, 81, 99, 106, 147, 155, 167, 178, 191, 200, 210, 229, 248, 281, 314, 452, 498, 583, 610, 670, 683, 697, 707, 711, 740, 774, 815, 838, 873, 881, 882, 993, 1028, 1063, 1154, 1192, 1267, 1278, 1290, 1291, 1298, 1344, 1398, 1455, 1458, 1463, 1464, 1470, 1473, 1475, 1479, 1484, 1766, 3026, 3027, 3028, 3030, 3057, 3078, 3104, 3108, 3111, 3113, 3118, 3122, 3126, 3131, 3167
Zero-point energy: 128.7 kcal/mol
Entropy at 298.15 K (vibrations below 60 cm^-1 counted as 60): 506.2 J/(mol K)
Rotational constants (GHz): 1.335, 0.613, 0.530

NC[C@H]1[C@@H](/C=N\O)CSCC[C@H]1S(=O)(=O)Nc1ccccc1, C14H21N3O3S2

43
C14H21N3O3S2
N -1.77 1.22 0.87
C -1.01 0.14 1.51
C -0.63 -1.05 0.62
C -1.86 -1.92 0.25
C -3.03 -1.27 -0.43
N -4.12 -0.89 0.12
O -4.08 -1.04 1.52
C -1.49 -3.16 -0.58
S -0.19 -4.19 0.12
C 1.31 -3.18 -0.09
C 1.16 -2.01 -1.04
C 0.48 -0.77 -0.42
S 0.10 0.35 -1.79
O 1.17 0.23 -2.72
O -1.25 0.12 -2.21
N 0.13 1.86 -1.15
C 1.29 2.40 -0.56
C 1.13 3.14 0.62
C 2.22 3.74 1.24
C 3.49 3.59 0.70
C 3.65 2.86 -0.47
C 2.57 2.27 -1.11
H -1.99 1.92 1.57
H -2.66 0.87 0.53
H -1.55 -0.27 2.37
H -0.09 0.58 1.89
H -0.10 -1.70 1.32
H -2.23 -2.28 1.21
H -3.02 -1.13 -1.51
H -4.98 -0.79 1.77
H -1.25 -2.88 -1.61
H -2.35 -3.82 -0.63
H 2.07 -3.86 -0.48
H 1.65 -2.84 0.89
H 2.15 -1.70 -1.37
H 0.65 -2.33 -1.95
H 1.25 -0.22 0.13
H -0.70 1.92 -0.53
H 0.14 3.26 1.03
H 2.07 4.31 2.14
H 4.34 4.05 1.18
H 4.64 2.75 -0.91
H 2.70 1.73 -2.03

Vibrational wavenumbers, cm⁻¹: 5, 26, 41, 48, 62, 99, 147, 149, 162, 171, 182, 198, 226, 244, 254, 258, 266, 309, 313, 318, 335, 347, 388, 395, 409, 416, 441, 462, 514, 527, 550, 563, 600, 606, 628, 632, 672, 694, 706, 756, 761, 776, 782, 812, 850, 871, 892, 899, 904, 918, 926, 933, 955, 970, 974, 987, 997, 1005, 1018, 1050, 1053, 1058, 1094, 1099, 1108, 1142, 1154, 1169, 1173, 1190, 1192, 1203, 1231, 1241, 1257, 1270, 1283, 1312, 1316, 1326, 1337, 1341, 1347, 1354, 1359, 1383, 1386, 1393, 1400, 1419, 1445, 1467, 1477, 1500, 1508, 1513, 1533, 1569, 1648, 1651, 1662, 1697, 3007, 3014, 3022, 3046, 3060, 3062, 3074, 3075, 3106, 3111, 3121, 3179, 3187, 3195, 3210, 3211, 3213, 3237, 3499, 3579, 3840
Zero-point energy: 222.6 kcal/mol
Entropy at 298.15 K (vibrations below 60 cm^-1 counted as 60): 620.7 J/(mol K)
Rotational constants (GHz): 0.381, 0.178, 0.152

NC[C@H]1[C@@H](/C=N\O)CSCC[C@@H]1S(=O)(=O)Nc1ccccc1, C14H21N3O3S2

43
C14H21N3O3S2
N 1.04 0.31 -2.46
C -0.08 -0.54 -2.02
C -1.05 0.22 -1.11
C -2.42 -0.49 -1.08
C -3.08 -0.39 -2.43
N -3.66 0.64 -2.91
O -3.62 1.71 -2.00
C -2.39 -1.96 -0.65
S -1.53 -2.25 0.91
C -2.08 -0.81 1.84
C -1.51 0.57 1.42
C -0.47 0.49 0.30
S 0.54 2.02 0.32
O 0.16 2.83 -0.80
O 0.53 2.55 1.64
N 2.07 1.51 -0.01
C 2.72 0.64 0.91
C 3.04 1.07 2.20
C 3.69 0.21 3.07
C 4.05 -1.07 2.67
C 3.74 -1.50 1.38
C 3.07 -0.65 0.51
H 1.58 -0.17 -3.17
H 0.67 1.16 -2.88
H -0.64 -0.93 -2.87
H 0.33 -1.40 -1.48
H -1.24 1.19 -1.56
H -3.06 0.06 -0.40
H -3.09 -1.24 -3.10
H -4.08 2.40 -2.49
H -1.88 -2.57 -1.39
H -3.42 -2.32 -0.58
H -3.17 -0.79 1.84
H -1.78 -1.04 2.86
H -1.04 1.03 2.29
H -2.32 1.24 1.12
H 0.25 -0.28 0.57
H 2.04 1.12 -0.96
H 2.78 2.08 2.50
H 3.94 0.55 4.07
H 4.56 -1.74 3.35
H 4.01 -2.49 1.06
H 2.81 -0.98 -0.49

Vibrational wavenumbers, cm⁻¹: 16, 24, 39, 49, 72, 87, 115, 128, 136, 158, 198, 202, 207, 214, 228, 264, 274, 288, 307, 322, 345, 359, 381, 405, 407, 417, 424, 476, 498, 510, 534, 545, 594, 615, 627, 639, 702, 707, 725, 748, 765, 786, 789, 823, 830, 850, 876, 888, 894, 914, 926, 931, 948, 972, 986, 999, 1004, 1005, 1019, 1033, 1049, 1079, 1093, 1097, 1101, 1139, 1144, 1168, 1172, 1189, 1196, 1201, 1215, 1242, 1259, 1273, 1282, 1291, 1311, 1319, 1324, 1335, 1343, 1347, 1352, 1370, 1381, 1388, 1401, 1411, 1439, 1469, 1471, 1484, 1518, 1523, 1532, 1542, 1643, 1651, 1654, 1697, 2998, 3038, 3050, 3052, 3058, 3065, 3075, 3081, 3100, 3106, 3134, 3163, 3174, 3186, 3196, 3208, 3228, 3311, 3486, 3575, 3842
Zero-point energy: 222.2 kcal/mol
Entropy at 298.15 K (vibrations below 60 cm^-1 counted as 60): 627.3 J/(mol K)
Rotational constants (GHz): 0.393, 0.180, 0.159